Computed reaction energies (gas phase, 298.15 K, ±3 kJ/mol)

reaction: heat of reaction (kJ/mol) | ΔG (kJ/mol)
CSC(=O)CCC=O + C -> CC=O + CCC(=O)SC: 13 | 2
CSC(=O)CCC=O + NO -> CSC(=O)CCC=NO + O: -50 | -43
CSC(=O)CCC=O + O -> CSC(=O)CCC(O)O: -36 | 15
CSC(=O)CCC=O + C#N -> CSC(=O)CCC(O)C#N: -61 | -10
C[Si](C)(C)C(=O)CCC(=O)C1CCC1 + [H][H] -> CCCCC(=O)CCC(=O)[Si](C)(C)C: -142 | -110
C[Si](C)(C)C(=O)CCC(=O)C1CCC1 + ClCl -> C[Si](C)(C)C(=O)CCC(=O)C1(Cl)CCC1 + Cl: -135 | -129
C[Si](C)(C)C(=O)CCC(=O)C1CCC1 + NO -> C[Si](C)(C)C(CCC(=O)C1CCC1)=NO + O: -69 | -57
C[Si](C)(C)C(=O)CCC(=O)C1CCC1 + C -> CC(=O)C1CCC1 + CCC(=O)[Si](C)(C)C: 22 | 7